Conformers (calculated, isolated molecules, atoms numbered as in the SMILES, hydrogens last, machine-learned potential, ±0.004 eV)

NS(=O)(=O)[C@@H]1NCCC[C@@H]1/C=C/C(=O)Oc1ccccc1B(O)O

| conformer | shape | energy above the lowest (eV) |
| --- | --- | --- |
| 1 | H25-N1-S2-O3 12°; N1-S2-C5-N6 -60°; C9-C10-C11-C12 107°; C11-C12-C13-O14 5°; C12-C13-O15-C16 178°; S2 on C5 equatorial; C11 on C10 axial | 0.000 |
| 2 | H25-N1-S2-O3 -20°; N1-S2-C5-N6 -69°; C9-C10-C11-C12 125°; C11-C12-C13-O14 23°; C12-C13-O15-C16 19°; S2 on C5 equatorial; C11 on C10 axial | 0.161 |
| 3 | H25-N1-S2-O3 -25°; N1-S2-C5-N6 -52°; C9-C10-C11-C12 119°; C11-C12-C13-O14 1°; C12-C13-O15-C16 179° | 0.192 |
| 4 | H25-N1-S2-O3 37°; N1-S2-C5-N6 -50°; C9-C10-C11-C12 -4°; C11-C12-C13-O14 -9°; C12-C13-O15-C16 178°; S2 on C5 axial; C11 on C10 equatorial | 0.248 |

NS(=O)(=O)[C@@H]1NCCC[C@@H]1/C=C\C(=O)Oc1ccccc1B(O)O

| conformer | shape | energy above the lowest (eV) |
| --- | --- | --- |
| 1 | H25-N1-S2-O3 -57°; N1-S2-C5-N6 -62°; C9-C10-C11-C12 87°; C11-C12-C13-O14 -9°; C12-C13-O15-C16 -176°; S2 on C5 equatorial; C11 on C10 axial | 0.000 |
| 2 | H25-N1-S2-O3 3°; N1-S2-C5-N6 -46°; C9-C10-C11-C12 86°; C11-C12-C13-O14 -4°; C12-C13-O15-C16 -179°; S2 on C5 axial; C11 on C10 equatorial | 0.021 |
| 3 | H25-N1-S2-O3 12°; N1-S2-C5-N6 88°; C9-C10-C11-C12 81°; C11-C12-C13-O14 -2°; C12-C13-O15-C16 -178°; S2 on C5 axial; C11 on C10 equatorial | 0.094 |
| 4 | H25-N1-S2-O3 13°; N1-S2-C5-N6 84°; C9-C10-C11-C12 87°; C11-C12-C13-O14 -15°; C12-C13-O15-C16 178°; S2 on C5 axial; C11 on C10 equatorial | 0.097 |
| 5 | H25-N1-S2-O3 176°; N1-S2-C5-N6 -57°; C9-C10-C11-C12 147°; C11-C12-C13-O14 9°; C12-C13-O15-C16 179°; S2 on C5 axial; C11 on C10 equatorial | 0.231 |

NS(=O)(=O)[C@@H]1NCCC[C@H]1/C=C/C(=O)Oc1ccccc1B(O)O

| conformer | shape | energy above the lowest (eV) |
| --- | --- | --- |
| 1 | H25-N1-S2-O3 -171°; N1-S2-C5-N6 64°; C9-C10-C11-C12 10°; C11-C12-C13-O14 -169°; C12-C13-O15-C16 -178°; S2 on C5 equatorial; C11 on C10 equatorial | 0.000 |
| 2 | H25-N1-S2-O3 128°; N1-S2-C5-N6 -153°; C9-C10-C11-C12 10°; C11-C12-C13-O14 -168°; C12-C13-O15-C16 -175°; S2 on C5 equatorial; C11 on C10 equatorial; hydrogen bond N1-H···O24 1.95 Å | 0.003 |
| 3 | H25-N1-S2-O3 -174°; N1-S2-C5-N6 73°; C9-C10-C11-C12 -111°; C11-C12-C13-O14 -27°; C12-C13-O15-C16 -15°; S2 on C5 equatorial; C11 on C10 equatorial | 0.011 |
| 4 | H25-N1-S2-O3 171°; N1-S2-C5-N6 -53°; C9-C10-C11-C12 6°; C11-C12-C13-O14 -1°; C12-C13-O15-C16 179° | 0.144 |